Reaction thermochemistry, computed (gas phase, 298.15 K, machine-learned potential, ±2 kJ/mol)

reaction	type	ΔH (kJ/mol)	ΔG (kJ/mol)
[SiH3]C=CCl + Cl (hydrogen chloride) = [SiH3]C(Cl)CCl	addition of hydrogen chloride to the C=C bond	-47	-3
[SiH3]C=CCl + O (water) = OC([SiH3])CCl	addition of water to the C=C bond	-24	22
[SiH3]C=CCl + [H][H] (hydrogen) = [SiH3]CCCl	hydrogenation of the C=C bond	-120	-85
[SiH3]C=CCl + Br (hydrogen bromide) = [SiH3]C(Br)CCl	addition of hydrogen bromide to the C=C bond	-60	-16
[SiH3]C=CCl + O (water) = OC(Cl)C[SiH3]	addition of water to the C=C bond	-55	-9
[SiH3]C=CCl + Br (hydrogen bromide) = [SiH3]CC(Cl)Br	addition of hydrogen bromide to the C=C bond	-56	-11
[SiH3]C=CCl + Cl (hydrogen chloride) = [SiH3]CC(Cl)Cl	addition of hydrogen chloride to the C=C bond	-50	-5
[SiH3]C=CCl + BrBr (bromine) = [SiH3]C(Br)C(Cl)Br	addition of bromine to the C=C bond	-91	-44
CN(C)CCl + O (water) = CN(C)CO + Cl (hydrogen chloride)	exchange of chlorine for hydroxyl	31	33
CN(C)CCl + ClCl (chlorine) = CN(C)C(Cl)Cl + Cl (hydrogen chloride)	chlorination of a saturated carbon	-109	-106
CN(C)CCl + ClCl (chlorine) = CN(CCl)CCl + Cl (hydrogen chloride)	chlorination of a saturated carbon	-124	-122
C=CC(=O)CC1CC1 + [H][H] (hydrogen) = C=CC(=O)CCCC	opening of the three-membered ring with hydrogen	-154	-121
C=CC(=O)CC1CC1 + [H][H] (hydrogen) = C=CC(O)CC1CC1	hydrogenation of the C=O bond	-56	-18
C=CC(=O)CC1CC1 + ClCl (chlorine) = C=CC(=O)CC1(Cl)CC1 + Cl (hydrogen chloride)	chlorination of a saturated carbon	-121	-116
C=CC(=O)CC1CC1 + Cl (hydrogen chloride) = CC(Cl)C(=O)CC1CC1	addition of hydrogen chloride to the C=C bond	-62	-16
C=CC(=O)CC1CC1 + C (methane) = C=CC (propene) + O=CCC1CC1	exchange of groups with methane	40	31
C=CC(=O)CC1CC1 + [H][H] (hydrogen) = CCC(=O)CC1CC1	hydrogenation of the C=C bond	-127	-93
C=CC(=O)CC1CC1 + Cl (hydrogen chloride) = O=C(CCCl)CC1CC1	addition of hydrogen chloride to the C=C bond	-60	-17
C=CC(=O)CC1CC1 + C (methane) = C=CC(C)=O + CC1CC1 (methylcyclopropane)	exchange of groups with methane	8	0
CSc1cccs1 (2-methylthiothiophene) + OO (hydrogen peroxide) = CS(=O)c1cccs1 (2-methylsulfinylthiophene) + O (water)	oxidation of the sulfur atom with hydrogen peroxide	-205	-197
CSc1cccs1 (2-methylthiothiophene) + ClCl (chlorine) = ClCSc1cccs1 + Cl (hydrogen chloride)	chlorination of a saturated carbon	-114	-110
CSc1cccs1 (2-methylthiothiophene) + O[N+](=O)[O-] (nitric acid) = CSc1cc([N+](=O)[O-])cs1 + O (water)	nitration of the aromatic ring with nitric acid	-120	-114
CSc1cccs1 (2-methylthiothiophene) + O[N+](=O)[O-] (nitric acid) = CSc1ccc([N+](=O)[O-])s1 + O (water)	nitration of the aromatic ring with nitric acid	-110	-104
CSc1cccs1 (2-methylthiothiophene) + ClCl (chlorine) = CSc1cc(Cl)cs1 + Cl (hydrogen chloride)	chlorination of the aromatic ring	-115	-113
CSc1cccs1 (2-methylthiothiophene) + ClCl (chlorine) = CSc1ccc(Cl)s1 + Cl (hydrogen chloride)	chlorination of the aromatic ring	-107	-105